Effects of one substituent (computed, gas phase, 298.15 K, machine-learned potential, ±2 kJ/mol):

**Deprotonation enthalpy**

| substituent | molecule | product | deprotonation enthalpy (kJ/mol) |
| --- | --- | --- | --- |
| 4-fluorophenyl | C#CCC(C=O)c1ccc(F)cc1 | C#CC[C-](C=O)c1ccc(F)cc1 | 1438 |
| fluoromethyl | C#CCC(C=O)CF | C#CC[C-](C=O)CF | 1450 |
| amino | C#CCC(N)C=O | C#CC[C-](N)C=O | 1497 |
| methoxy | C#CCC(C=O)OC | C#CC[C-](C=O)OC | 1498 |
| H | C#CCCC=O | C#CC[CH-]C=O | 1507 |

| substituent | molecule | product | deprotonation enthalpy (kJ/mol) |
| --- | --- | --- | --- |
| nitro | O=C1CC([N+](=O)[O-])C(=O)N1 | O=C1C[C-]([N+](=O)[O-])C(=O)N1 | 1363 |
| 4-(trifluoromethyl)phenyl | O=C1CC(c2ccc(C(F)(F)F)cc2)C(=O)N1 | O=C1C[C-](c2ccc(C(F)(F)F)cc2)C(=O)N1 | 1385 |
| phenyl | O=C1CC(c2ccccc2)C(=O)N1 | O=C1C[C-](c2ccccc2)C(=O)N1 | 1424 |
| ethynyl | C#CC1CC(=O)NC1=O | C#C[C-]1CC(=O)NC1=O | 1427 |
| trifluoromethoxy | O=C1CC(OC(F)(F)F)C(=O)N1 | O=C1C[C-](OC(F)(F)F)C(=O)N1 | 1454 |

**Proton affinity**

| substituent | molecule | product | proton affinity (kJ/mol) |
| --- | --- | --- | --- |
| trifluoromethoxy | N#CCC(C=O)COC(F)(F)F | N#CCC(C=[OH+])COC(F)(F)F | 748 |
| 4-(trifluoromethyl)phenyl | N#CCC(C=O)Cc1ccc(C(F)(F)F)cc1 | N#CCC(C=[OH+])Cc1ccc(C(F)(F)F)cc1 | 769 |
| H | CC(C=O)CC#N | CC(C=[OH+])CC#N | 770 |
| cyclopropyl | N#CCC(C=O)CC1CC1 | N#CCC(C=[OH+])CC1CC1 | 784 |
| phenyl | N#CCC(C=O)Cc1ccccc1 | N#CCC(C=[OH+])Cc1ccccc1 | 788 |